## Computed conformers (isolated molecules, atoms numbered as in the SMILES, hydrogens last, ±0.4 kJ/mol)

### COCC(=O)CC(=O)CC#N

conformer,shape,energy above the lowest (kJ/mol)
1,C1-O2-C3-C4 176°; O2-C3-C4-O5 162°; C3-C4-C6-C7 -164°; C4-C6-C7-O8 -124°; C6-C7-C9-C10 21°,0.0
2,C1-O2-C3-C4 169°; O2-C3-C4-O5 163°; C3-C4-C6-C7 -50°; C4-C6-C7-O8 -35°; C6-C7-C9-C10 42°,2.5
3,C1-O2-C3-C4 -171°; O2-C3-C4-O5 -164°; C3-C4-C6-C7 54°; C4-C6-C7-O8 33°; C6-C7-C9-C10 63°,2.9
4,C1-O2-C3-C4 -78°; O2-C3-C4-O5 150°; C3-C4-C6-C7 -163°; C4-C6-C7-O8 -123°; C6-C7-C9-C10 20°,3.2

### COCC(=O)CC(=O)F

conformer,shape,energy above the lowest (kJ/mol)
1,C1-O2-C3-C4 168°; O2-C3-C4-O5 161°; C3-C4-C6-C7 -58°; C4-C6-C7-O8 -11°,0.0
2,C1-O2-C3-C4 -170°; O2-C3-C4-O5 -168°; C3-C4-C6-C7 47°; C4-C6-C7-O8 -149°,3.0
3,C1-O2-C3-C4 178°; O2-C3-C4-O5 176°; C3-C4-C6-C7 -180°; C4-C6-C7-O8 102°,5.6
4,C1-O2-C3-C4 -82°; O2-C3-C4-O5 155°; C3-C4-C6-C7 -53°; C4-C6-C7-O8 -19°,6.7

### COCC(=O)CC(=O)P(C)C

conformer,shape,energy above the lowest (kJ/mol)
1,C1-O2-C3-C4 169°; O2-C3-C4-O5 162°; C3-C4-C6-C7 -54°; C4-C6-C7-O8 -26°; C6-C7-P9-C10 -55°,0.0
2,C1-O2-C3-C4 -166°; O2-C3-C4-O5 -162°; C3-C4-C6-C7 58°; C4-C6-C7-O8 19°; C6-C7-P9-C10 -50°,1.2
3,C1-O2-C3-C4 168°; O2-C3-C4-O5 148°; C3-C4-C6-C7 -77°; C4-C6-C7-O8 63°; C6-C7-P9-C10 166°,4.8
4,C1-O2-C3-C4 -74°; O2-C3-C4-O5 -4°; C3-C4-C6-C7 -85°; C4-C6-C7-O8 71°; C6-C7-P9-C10 165°,4.8
5,C1-O2-C3-C4 76°; O2-C3-C4-O5 -6°; C3-C4-C6-C7 -80°; C4-C6-C7-O8 74°; C6-C7-P9-C10 164°,5.6